**Deprotonation enthalpy by substituent (computed, isolated molecules, 298.15 K, machine-learned potential, ±0.5 kcal/mol)**

substituent: molecule, product, deprotonation enthalpy (kcal/mol)
fluoro: Fc1ccc(C2CC2)[nH]1, Fc1ccc(C2CC2)[n-]1, 346.1
methylsulfonyl: CS(=O)(=O)c1ccc(C2CC2)[nH]1, CS(=O)(=O)c1ccc(C2CC2)[n-]1, 338.5
dimethylamino: CN(C)c1ccc(C2CC2)[nH]1, CN(C)c1ccc(C2CC2)[n-]1, 353.2
carboxy: O=C(O)c1ccc(C2CC2)[nH]1, O=C(O)c1ccc(C2CC2)[n-]1, 339.6
formyl: O=Cc1ccc(C2CC2)[nH]1, O=Cc1ccc(C2CC2)[n-]1, 343.0
vinyl: C=Cc1ccc(C2CC2)[nH]1, C=Cc1ccc(C2CC2)[n-]1, 350.9
phenyl: c1ccc(-c2ccc(C3CC3)[nH]2)cc1, c1ccc(-c2ccc(C3CC3)[n-]2)cc1, 346.7
tert-butyl: CC(C)(C)c1ccc(C2CC2)[nH]1, CC(C)(C)c1ccc(C2CC2)[n-]1, 353.4
acetyl: CC(=O)c1ccc(C2CC2)[nH]1, CC(=O)c1ccc(C2CC2)[n-]1, 345.0
acetoxy: CC(=O)Oc1ccc(C2CC2)[nH]1, CC(=O)Oc1ccc(C2CC2)[n-]1, 345.0
trifluoromethyl: FC(F)(F)c1ccc(C2CC2)[nH]1, FC(F)(F)c1ccc(C2CC2)[n-]1, 342.4
methoxy: COc1ccc(C2CC2)[nH]1, COc1ccc(C2CC2)[n-]1, 353.6
nitro: O=[N+]([O-])c1ccc(C2CC2)[nH]1, O=[N+]([O-])c1ccc(C2CC2)[n-]1, 334.9
cyano: N#Cc1ccc(C2CC2)[nH]1, N#Cc1ccc(C2CC2)[n-]1, 337.3
aminomethyl: NCc1ccc(C2CC2)[nH]1, NCc1ccc(C2CC2)[n-]1, 354.4
cyclopropyl: c1cc(C2CC2)[nH]c1C1CC1, c1cc(C2CC2)[n-]c1C1CC1, 355.3
methyl: Cc1ccc(C2CC2)[nH]1, Cc1ccc(C2CC2)[n-]1, 356.6
ethyl: CCc1ccc(C2CC2)[nH]1, CCc1ccc(C2CC2)[n-]1, 355.3
chloro: Clc1ccc(C2CC2)[nH]1, Clc1ccc(C2CC2)[n-]1, 345.3
mercapto: Sc1ccc(C2CC2)[nH]1, Sc1ccc(C2CC2)[n-]1, 348.9